# Conformers of C/N=C(/S)CC(C)(C)C (calculated, isolated molecules, atoms numbered as in the SMILES, hydrogens last, machine-learned potential, ±0.004 eV)

{"conformer": "1", "shape": "N2-C3-S4-H13 1°; N2-C3-C5-C6 -91°; C3-C5-C6-C7 179°", "relative_energy_ev": 0.000}
{"conformer": "2", "shape": "N2-C3-S4-H13 0°; N2-C3-C5-C6 104°; C3-C5-C6-C7 -46°", "relative_energy_ev": 0.039}
{"conformer": "3", "shape": "N2-C3-S4-H13 -179°; N2-C3-C5-C6 93°; C3-C5-C6-C7 -177°", "relative_energy_ev": 0.049}